Tautomeric equilibria, computed (isolated molecules, 298.15 K, ±2 kJ/mol):

| tautomer A | tautomer B | ΔH (A to B) (kJ/mol) | ΔG (A to B) (kJ/mol) | B at equilibrium (%) |
| --- | --- | --- | --- | --- |
| CSc1cc(N)nc(OC(C)=O)n1 | C=C(O)Oc1nc(=N)cc(SC)[nH]1 | 169.9 | 173.0 | <1 |
| CSc1cc(N)nc(OC(C)=O)n1 | C=C(O)Oc1nc(SC)cc(=N)[nH]1 | 148.2 | 153.0 | <1 |
| CSc1cc(N)nc(OC(C)=O)n1 | CSc1cc(=N)nc(OC(C)=O)[nH]1 | 89.9 | 89.8 | <1 |
| CSc1cc(N)nc(OC(C)=O)n1 | C=C(O)Oc1nc(N)cc(SC)n1 | 86.2 | 91.0 | <1 |
| O=C(O)CC=Cc1cccc(CO)c1 | OCc1cccc(C=CC=C(O)O)c1 | 80.8 | 80.0 | <1 |
| CC(=O)NC1CCN(C(C)=O)C1 | C=C(O)NC1CCN(C(C)=O)C1 | 99.1 | 105.4 | <1 |
| CC(=O)NC1CCN(C(C)=O)C1 | CC(=O)N1CCC(N=C(C)O)C1 | 49.8 | 53.3 | <1 |
| CC(=O)NC1CCN(C(C)=O)C1 | C=C(O)N1CCC(NC(C)=O)C1 | 97.8 | 100.8 | <1 |
| CC(=O)NC1CCN(C(C)=O)C1 | C=C(O)NC1CCN(C(=C)O)C1 | 200.7 | 207.3 | <1 |
| C1Cc2nonc2N1 | C1CC2=NONC2=N1 | 76.5 | 74.5 | <1 |
| N#CC1CC(C(N)=O)C(=O)O1 | N#CC1CC(C(N)=O)=C(O)O1 | 51.3 | 50.2 | <1 |
| N#CC1CC(C(N)=O)C(=O)O1 | N#CC1CC(C(=N)O)=C(O)O1 | 108.6 | 110.4 | <1 |
| N#CC1CC(C(N)=O)C(=O)O1 | N#CC1CC(=C(N)O)C(=O)O1 | 37.4 | 38.9 | <1 |
| N#CC1CC(C(N)=O)C(=O)O1 | N#CC1CC(C(=N)O)C(=O)O1 | 56.0 | 57.5 | <1 |
| C=COCC(N)=O | C=COCC(=N)O | 51.0 | 52.9 | <1 |
| C=COCC(N)=O | C=COC=C(N)O | 103.8 | 104.2 | <1 |